**Electron affinities of radicals, computed (gas phase, 298.15 K, ±0.5 kcal/mol)**

radical: anion | electron affinity (kcal/mol)
[CH2]C(=O)NC1CNC1=O: [CH2-]C(=O)NC1CNC1=O | 42.8
CC(=O)N[C]1CNC1=O: CC(=O)N[C-]1CNC1=O | 42.9
CC(=O)O[C]1C(=O)NC1c1ccc(N)cc1: CC(=O)O[C-]1C(=O)NC1c1ccc(N)cc1 | 44.1
[CH2]C(=O)NC1CC(=O)N1: [CH2-]C(=O)NC1CC(=O)N1 | 47.8
CC(=O)OC1C(=O)NC1c1ccc([NH])cc1: CC(=O)OC1C(=O)NC1c1ccc([NH-])cc1 | 49.0
CC(=O)OC1[CH]C(=O)N1: CC(=O)OC1[CH-]C(=O)N1 | 50.0
[CH2]C(=O)OC1C(=O)NC1c1ccc(N)cc1: [CH2-]C(=O)OC1C(=O)NC1c1ccc(N)cc1 | 50.4
CC(=O)NC1[CH]C(=O)N1: CC(=O)NC1[CH-]C(=O)N1 | 51.5
[CH2]C(=O)OC1CC(=O)N1: [CH2-]C(=O)OC1CC(=O)N1 | 52.9
CC(=O)[N]C1CNC1=O: CC(=O)[N-]C1CNC1=O | 71.4
CC(=O)NC1C[N]C1=O: CC(=O)NC1C[N-]C1=O | 72.8
CC(=O)OC1C(=O)[N]C1c1ccc(N)cc1: CC(=O)OC1C(=O)[N-]C1c1ccc(N)cc1 | 75.2
CC(=O)NC1CC(=O)[N]1: CC(=O)NC1CC(=O)[N-]1 | 75.8
CC(=O)OC1CC(=O)[N]1: CC(=O)OC1CC(=O)[N-]1 | 77.4
CC(=O)[N]C1CC(=O)N1: CC(=O)[N-]C1CC(=O)N1 | 77.7